Heats of reaction, calculated (isolated molecules, 298.15 K, ±0.03 eV):

| reaction | heat of reaction (eV) | Gibbs energy of reaction (eV) |
| --- | --- | --- |
| CCc1cccc(C(CS)=NC)c1 + O = CCc1cccc(C(=O)CS)c1 + CN | 0.011 | -0.059 |
| CCc1cccc(C(O)CS)c1 = CCc1cccc(C(=O)CS)c1 + [H][H] | 0.655 | 0.253 |
| CCc1cccc(C(CS)=NO)c1 + O = CCc1cccc(C(=O)CS)c1 + NO | 0.471 | 0.390 |
| O=C(CS)c1cccc(CCCl)c1 + Cl = CCc1cccc(C(=O)CS)c1 + ClCl | 1.239 | 1.214 |
| CCc1cccc(C(O)(C#N)CS)c1 = CCc1cccc(C(=O)CS)c1 + C#N | 0.483 | -0.029 |
| CCc1cccc(C(=O)CS)c1Cl + Cl = CCc1cccc(C(=O)CS)c1 + ClCl | 1.124 | 1.091 |
| CCc1cccc(C(O)(O)CS)c1 = CCc1cccc(C(=O)CS)c1 + O | 0.306 | -0.219 |
| CCc1cc(C(=O)CS)ccc1[N+](=O)[O-] + O = CCc1cccc(C(=O)CS)c1 + O[N+](=O)[O-] | 1.180 | 1.099 |
| CO + O=C(O)c1cc2cccc(Br)c2[nH]1 = COC(=O)c1cc2cccc(Br)c2[nH]1 + O | -0.221 | -0.173 |
| COC(=O)c1cc2ccc(Cl)c(Br)c2[nH]1 + Cl = COC(=O)c1cc2cccc(Br)c2[nH]1 + ClCl | 1.190 | 1.162 |
| COC(=O)c1cc2c([N+](=O)[O-])ccc(Br)c2[nH]1 + O = COC(=O)c1cc2cccc(Br)c2[nH]1 + O[N+](=O)[O-] | 1.289 | 1.224 |
| COC(=O)c1cc2cccc(Cl)c2[nH]1 + Br = COC(=O)c1cc2cccc(Br)c2[nH]1 + Cl | -0.064 | -0.063 |
| COC(=O)c1[nH]c2c(Br)cccc2c1Cl + Cl = COC(=O)c1cc2cccc(Br)c2[nH]1 + ClCl | 1.114 | 1.091 |
| COC(=O)c1[nH]c2c(Br)cccc2c1[N+](=O)[O-] + O = COC(=O)c1cc2cccc(Br)c2[nH]1 + O[N+](=O)[O-] | 0.987 | 0.923 |
| COC=O + Cc1cc2cccc(Br)c2[nH]1 = COC(=O)c1cc2cccc(Br)c2[nH]1 + C | -0.419 | -0.313 |
| O=C(OCCl)c1cc2cccc(Br)c2[nH]1 + Cl = COC(=O)c1cc2cccc(Br)c2[nH]1 + ClCl | 1.208 | 1.160 |
| CC(CCl)c1ncc(C(=O)O)cn1 + Cl = CC(C)c1ncc(C(=O)O)cn1 + ClCl | 1.245 | 1.209 |
| CC(C)c1ncc(C(=O)O)c([N+](=O)[O-])n1 + O = CC(C)c1ncc(C(=O)O)cn1 + O[N+](=O)[O-] | 0.954 | 0.889 |
| CC(C)(Cl)c1ncc(C(=O)O)cn1 + Cl = CC(C)c1ncc(C(=O)O)cn1 + ClCl | 1.281 | 1.233 |
| CCC + Cc1ncc(C(=O)O)cn1 = CC(C)c1ncc(C(=O)O)cn1 + C | -0.179 | -0.073 |
| CC(C)c1ncc(C(=O)O)c(Cl)n1 + Cl = CC(C)c1ncc(C(=O)O)cn1 + ClCl | 1.146 | 1.113 |
| COC(=O)c1cnc(C(C)C)nc1 + O = CC(C)c1ncc(C(=O)O)cn1 + CO | 0.226 | 0.174 |
| CC(C)c1ncccn1 + O=C=O = CC(C)c1ncc(C(=O)O)cn1 | 0.228 | 0.686 |
| CNC(=O)c1cnc(C(C)C)nc1 + O = CC(C)c1ncc(C(=O)O)cn1 + CN | 0.260 | 0.236 |